# Electron affinities of radicals (computed, gas phase, 298.15 K, ±2 kJ/mol)

radical                     anion                        electron affinity (kJ/mol)
CS(=O)(=O)CNC(=O)N[CH]C=O   CS(=O)(=O)CNC(=O)N[CH-]C=O   212
CS(=O)(=O)[CH]NC(=O)NCC=O   CS(=O)(=O)[CH-]NC(=O)NCC=O   230
[CH2]S(=O)(=O)CNC(=O)NCC=O  [CH2-]S(=O)(=O)CNC(=O)NCC=O  275
CS(=O)(=O)CNC(=O)[N]CC=O    CS(=O)(=O)CNC(=O)[N-]CC=O    337
CS(=O)(=O)C[N]C(=O)NCC=O    CS(=O)(=O)C[N-]C(=O)NCC=O    344